## Electron affinities of radicals (calculated, gas phase, 298.15 K, ±2 kJ/mol)

radical: anion | electron affinity (kJ/mol)
CCC1CO[C](S(C)(=O)=O)C1: CCC1CO[C-](S(C)(=O)=O)C1 | 146.3
[CH2]S(=O)(=O)C1CC(CC)CO1: [CH2-]S(=O)(=O)C1CC(CC)CO1 | 221.3
CCC1COC(OS([O])(=O)=O)C1: CCC1COC(OS(=O)(=O)[O-])C1 | 462.7